Calculated bond dissociation enthalpies (isolated molecules, 298.15 K, some bonds left out, from a machine-learned potential, ±0.4 kcal/mol)

CCC1CCO1

bond: radicals formed, bond dissociation enthalpy (kcal/mol)
C-H: CCC1[CH]CO1 + [H] (hydrogen atom), 101.9
C-H: [CH2]CC1CCO1 + [H] (hydrogen atom), 101.6
C-H: CCC1C[CH]O1 + [H] (hydrogen atom), 95.0
C-H: CC[C]1CCO1 + [H] (hydrogen atom), 94.6
C-C: [CH3] (methyl radical) + [CH2]C1CCO1, 90.0
C-C: [CH2]C (ethyl radical) + [CH]1CCO1, 87.9

COC(=O)C1CCO1

C-H: COC(=O)C1[CH]CO1 + [H] (hydrogen atom), 101.9
C-H: [CH2]OC(=O)C1CCO1 + [H] (hydrogen atom), 99.2
C-O: C[O] (methoxy radical) + O=[C]C1CCO1, 98.9
C-H: COC(=O)C1C[CH]O1 + [H] (hydrogen atom), 96.1
C-C: CO[C]=O + [CH]1CCO1, 87.4
C-H: COC(=O)[C]1CCO1 + [H] (hydrogen atom), 85.1

COc1ccc(C2CCO2)cc1

C-H: COc1c[c]c(C2CCO2)cc1 + [H] (hydrogen atom), 112.5
C-H: COc1[c]cc(C2CCO2)cc1 + [H] (hydrogen atom), 112.4
C-H: COc1ccc(C2[CH]CO2)cc1 + [H] (hydrogen atom), 102.2
C-O: C[O] (methoxy radical) + [c]1ccc(C2CCO2)cc1, 101.9
C-C: COc1cc[c]cc1 + [CH]1CCO1, 101.8
C-H: [CH2]Oc1ccc(C2CCO2)cc1 + [H] (hydrogen atom), 97.5
C-H: COc1ccc(C2C[CH]O2)cc1 + [H] (hydrogen atom), 95.4
C-H: COc1ccc([C]2CCO2)cc1 + [H] (hydrogen atom), 83.3
C-O: [CH3] (methyl radical) + [O]c1ccc(C2CCO2)cc1, 64.1

CP(C)C1CCO1

C-H: CP(C)C1[CH]CO1 + [H] (hydrogen atom), 100.3
C-H: [CH2]P(C)C1CCO1 + [H] (hydrogen atom), 98.5
C-H: CP(C)C1C[CH]O1 + [H] (hydrogen atom), 95.2
C-H: CP(C)[C]1CCO1 + [H] (hydrogen atom), 90.9
C-P: [CH3] (methyl radical) + C[P]C1CCO1, 75.8
C-P: C[P]C + [CH]1CCO1, 69.6

CSC1CCO1

C-H: CSC1[CH]CO1 + [H] (hydrogen atom), 101.0
C-H: CSC1C[CH]O1 + [H] (hydrogen atom), 95.9
C-H: [CH2]SC1CCO1 + [H] (hydrogen atom), 94.4
C-H: CS[C]1CCO1 + [H] (hydrogen atom), 92.0
C-S: [CH3] (methyl radical) + [S]C1CCO1, 74.3
C-S: C[S] + [CH]1CCO1, 72.1

Cc1ccc(C2CCO2)cc1

C-H: Cc1c[c]c(C2CCO2)cc1 + [H] (hydrogen atom), 112.5
C-H: Cc1[c]cc(C2CCO2)cc1 + [H] (hydrogen atom), 112.4
C-C: [CH3] (methyl radical) + [c]1ccc(C2CCO2)cc1, 103.3
C-H: Cc1ccc(C2[CH]CO2)cc1 + [H] (hydrogen atom), 102.2
C-C: Cc1cc[c]cc1 + [CH]1CCO1, 101.1
C-H: Cc1ccc(C2C[CH]O2)cc1 + [H] (hydrogen atom), 95.5
C-H: [CH2]c1ccc(C2CCO2)cc1 + [H] (hydrogen atom), 89.2
C-H: Cc1ccc([C]2CCO2)cc1 + [H] (hydrogen atom), 82.7